Relaxed molecules, calculated positions (Å). Atoms in no particular order

atom,x (Å),y (Å),z (Å)
H1,1.257,1.019,1.239
H2,-1.630,1.604,0.464
O3,-2.027,-0.770,-0.259
C4,-0.564,1.559,0.249
C5,-0.727,-1.331,-2.185
H6,0.480,0.710,-1.417
H7,2.113,-2.813,-0.380
C8,-1.115,-0.453,-1.008
C9,-0.005,2.052,2.652
N10,-0.385,0.675,-0.889
C11,0.196,1.099,1.484
O12,1.820,-0.565,-2.210
H13,0.398,-3.308,-0.445
H14,-0.870,-0.810,-3.132
H15,0.550,1.723,3.529
H16,-1.331,-2.236,-2.169
C17,1.092,-2.473,-0.533
H18,0.845,-1.686,0.176
H19,0.332,3.057,2.399
S20,1.019,-1.822,-2.204
H21,-0.236,2.556,-0.047
H22,-1.059,2.113,2.927
H23,-0.154,0.100,1.752

Bonds of each atom but hydrogen, with their lengths:
O3: C8 1.222
C4: H2 1.088, N10 1.452, C11 1.521, H21 1.091
C5: C8 1.519, H14 1.090, H16 1.088, S20 1.814
C8: O3 1.222, C5 1.519, N10 1.349
C9: C11 1.521, H15 1.089, H19 1.090, H22 1.091
N10: C4 1.452, H6 1.014, C8 1.349
C11: H1 1.092, C4 1.521, C9 1.521, H23 1.092
O12: S20 1.491
C17: H7 1.087, H13 1.089, H18 1.088, S20 1.795
S20: C5 1.814, O12 1.491, C17 1.795

Double bonds: O3=C8, O12=S20

SMILES: CCCNC(=O)C[S@](C)=O

Atoms in the order of the SMILES: C9, C11, C4, N10, C8, O3, C5, S20, C17, O12

atom,x (Å),y (Å),z (Å)
H1,1.086,-4.040,0.865
C2,0.929,-2.971,0.723
H3,1.880,-2.811,-1.849
C4,0.134,-2.745,-0.557
H5,0.643,3.357,-1.166
C6,-0.005,3.211,-0.299
H7,-1.815,-3.280,-1.367
C8,-0.118,-1.285,-0.803
C9,0.394,1.894,0.318
N10,0.316,-0.404,0.003
H11,-0.681,-1.000,-1.692
C12,-0.919,4.306,1.791
O13,-0.066,0.879,-0.476
H14,1.062,-4.364,-1.641
H15,0.401,-2.576,1.588
O16,1.028,1.745,1.319
H17,1.119,4.367,1.106
H18,-1.021,3.121,-0.686
H19,-1.080,-4.518,-0.346
C20,0.906,-3.292,-1.761
H21,0.356,-3.132,-2.689
H22,-1.793,-3.077,0.390
H23,-1.930,4.330,1.381
H24,1.899,-2.478,0.675
H25,-0.814,5.148,2.472
C26,0.117,4.370,0.678
C27,-1.225,-3.444,-0.465
H28,0.006,5.302,0.122
H29,-0.808,3.391,2.371

Bonds of each atom but hydrogen, with their lengths:
C2: H1 1.090, C4 1.524, H15 1.088, H24 1.089
C4: C2 1.524, C8 1.502, C20 1.531, C27 1.531
C6: H5 1.092, C9 1.508, H18 1.091, C26 1.521
C8: C4 1.502, N10 1.270, H11 1.090
C9: C6 1.508, O13 1.368, O16 1.194
N10: C8 1.270, O13 1.422
C12: H23 1.091, H25 1.088, C26 1.522, H29 1.089
O13: C9 1.368, N10 1.422
O16: C9 1.194
C20: H3 1.090, C4 1.531, H14 1.090, H21 1.091
C26: C6 1.521, C12 1.522, H17 1.090, H28 1.091
C27: C4 1.531, H7 1.090, H19 1.090, H22 1.090

Double bonds: C8=N10, C9=O16

SMILES: CCCC(=O)O/N=C/C(C)(C)C

Atoms in the order of the SMILES: C12, C26, C6, C9, O16, O13, N10, C8, C4, C20, C2, C27

atom,x (Å),y (Å),z (Å)
C1,-1.543,-1.059,-0.884
C2,-2.738,-1.088,-1.491
O3,-1.394,-3.571,-1.585
H4,-1.569,1.035,-0.447
C5,1.015,3.742,1.905
H6,-3.097,-1.990,-1.963
C7,0.744,-2.166,-1.993
C8,-1.001,0.131,-0.244
H9,2.227,0.662,2.316
H10,2.690,3.131,3.120
C11,1.899,2.850,2.444
H12,1.282,-1.314,-1.587
H13,0.631,-0.693,0.801
H14,0.969,4.807,2.060
S15,-0.118,2.978,0.875
O16,-0.077,-2.825,0.381
H17,1.381,-3.048,-2.006
H18,0.358,-1.956,-2.986
C19,0.083,0.206,0.550
C20,0.582,1.424,1.152
C21,1.651,1.522,2.010
H22,-3.364,-0.207,-1.497
S23,-0.606,-2.571,-0.929

Bonds of each atom but hydrogen, with their lengths:
C1: C2 1.341, C8 1.456, S23 1.779
C2: C1 1.341, H6 1.079, H22 1.081
O3: S23 1.432
C5: C11 1.367, H14 1.077, S15 1.711
C7: H12 1.086, H17 1.088, H18 1.086, S23 1.766
C8: C1 1.456, H4 1.087, C19 1.346
C11: C5 1.367, H10 1.078, C21 1.419
S15: C5 1.711, C20 1.727
O16: S23 1.435
C19: C8 1.346, H13 1.082, C20 1.447
C20: S15 1.727, C19 1.447, C21 1.374
C21: H9 1.079, C11 1.419, C20 1.374
S23: C1 1.779, O3 1.432, C7 1.766, O16 1.435

Double bonds: C1=C2, O3=S23, C8=C19, O16=S23
Aromatic bonds: C5:C11, C5:S15, C11:C21, S15:C20, C20:C21

SMILES: C=C(/C=C/c1cccs1)S(C)(=O)=O

Atoms in the order of the SMILES: C2, C1, C8, C19, C20, C21, C11, C5, S15, S23, C7, O16, O3

atom,x (Å),y (Å),z (Å)
H1,1.831,-0.381,1.817
H2,0.963,2.121,1.199
H3,0.095,-0.064,1.905
H4,0.207,-1.991,0.419
C5,1.089,1.249,0.569
Br6,2.846,1.440,-0.267
C7,0.668,-1.067,0.071
O8,-0.383,2.165,-1.132
C9,0.957,-0.105,1.233
H10,-0.050,-0.448,-1.932
Si11,-2.069,-0.562,-0.571
H12,-2.331,-1.998,-0.784
H13,-2.901,0.249,-1.473
H14,1.600,-1.332,-0.428
C15,0.090,1.200,-0.586
C16,-0.234,-0.252,-0.874
H17,-2.380,-0.227,0.834

Bonds of each atom but hydrogen, with their lengths:
C5: H2 1.083, Br6 1.955, C9 1.514, C15 1.528
Br6: C5 1.955
C7: H4 1.090, C9 1.536, H14 1.090, C16 1.540
O8: C15 1.205
C9: H1 1.087, H3 1.094, C5 1.514, C7 1.536
Si11: H12 1.475, H13 1.471, C16 1.886, H17 1.477
C15: C5 1.528, O8 1.205, C16 1.515
C16: C7 1.540, H10 1.092, Si11 1.886, C15 1.515

Double bond: O8=C15

SMILES: O=C1[C@H]([SiH3])CC[C@H]1Br

Atoms in the order of the SMILES: O8, C15, C16, Si11, C7, C9, C5, Br6

atom,x (Å),y (Å),z (Å)
H1,-0.752,-1.258,1.216
H2,0.026,1.211,2.362
H3,1.612,-1.122,0.165
H4,0.515,2.307,-1.000
N5,0.348,0.433,1.800
C6,-0.963,0.730,-0.828
C7,-0.755,-1.807,-0.771
O8,-1.087,-2.620,-1.616
H9,2.032,0.043,-1.080
H10,0.125,-0.573,-2.200
C11,1.257,-0.242,-0.370
C12,-0.019,1.766,-0.216
N13,-0.968,-1.993,0.556
H14,1.033,-0.061,2.360
H15,-1.738,0.463,-0.112
H16,-1.459,1.094,-1.725
H17,-1.490,-2.803,0.836
H18,-0.533,2.502,0.403
C19,0.985,0.933,0.571
H20,1.899,1.495,0.782
C21,-0.069,-0.500,-1.132

Bonds of each atom but hydrogen, with their lengths:
N5: H2 1.012, H14 1.013, C19 1.472
C6: C12 1.529, H15 1.088, H16 1.088, C21 1.551
C7: O8 1.219, N13 1.357, C21 1.520
O8: C7 1.219
C11: H3 1.089, H9 1.089, C19 1.530, C21 1.551
C12: H4 1.092, C6 1.529, H18 1.090, C19 1.524
N13: H1 1.011, C7 1.357, H17 1.003
C19: N5 1.472, C11 1.530, C12 1.524, H20 1.094
C21: C6 1.551, C7 1.520, H10 1.088, C11 1.551

Double bond: C7=O8

SMILES: NC(=O)[C@H]1CC[C@@H](N)C1

Atoms in the order of the SMILES: N13, C7, O8, C21, C6, C12, C19, N5, C11

atom,x (Å),y (Å),z (Å)
C1,2.867,0.179,-0.116
N2,-1.910,0.888,0.223
H3,-3.452,0.512,1.584
H4,1.405,-1.057,-1.923
C5,0.936,-0.800,-0.967
C6,-1.261,-0.169,0.075
C7,-2.599,1.180,1.465
H8,-1.943,1.045,2.324
H9,-0.685,0.272,-1.884
H10,2.987,-0.600,0.642
Cl11,-1.136,-1.411,1.354
H12,3.246,1.120,0.273
O13,1.509,0.370,-0.435
H14,1.085,-1.640,-0.279
C15,-0.542,-0.546,-1.182
H16,-0.997,-1.450,-1.590
H17,3.447,-0.102,-1.002
H18,-2.955,2.205,1.436

Bonds of each atom but hydrogen, with their lengths:
C1: H10 1.094, H12 1.086, O13 1.408, H17 1.096
N2: C6 1.249, C7 1.450
C5: H4 1.095, O13 1.407, H14 1.096, C15 1.515
C6: N2 1.249, Cl11 1.787, C15 1.496
C7: N2 1.450, H3 1.090, H8 1.089, H18 1.085
Cl11: C6 1.787
O13: C1 1.408, C5 1.407
C15: C5 1.515, C6 1.496, H9 1.087, H16 1.091

Double bond: N2=C6

SMILES: C/N=C(\Cl)CCOC

Atoms in the order of the SMILES: C7, N2, C6, Cl11, C15, C5, O13, C1